Calculated geometry and vibrations (isolated molecules, Å, at the energy minimum)

CS[C@H]1CCC[C@@H]1F, C6H11FS

19
CS[C@H]1CCC[C@@H]1F C6H11FS
F -0.4029 1.4065 -1.7917
H -2.3271 1.4480 1.2120
H 2.7041 -0.8135 -0.6608
H 0.5777 1.6743 1.3015
C -0.2299 1.6284 0.5742
H -1.2052 0.4539 2.1227
C -0.2696 -0.5498 -0.4879
H 1.9347 -2.2879 -1.2972
C -1.4339 0.8335 1.1283
H -0.4845 2.6478 0.2920
H 2.9170 -2.3556 0.1754
C -1.6439 -0.3313 0.1466
S 0.7807 -1.4800 0.6566
H -2.3353 -0.0393 -0.6434
H -2.0318 -1.2304 0.6216
C 0.2371 0.8747 -0.6636
H -0.3110 -1.0805 -1.4386
H 1.3057 0.9501 -0.8522
C 2.2181 -1.7491 -0.3954

Harmonic vibrations (cm^-1): 56, 78, 121, 164, 190, 237, 325, 375, 419, 637, 733, 761, 770, 796, 867, 908, 925, 944, 976, 985, 1003, 1067, 1079, 1104, 1164, 1220, 1244, 1257, 1279, 1311, 1329, 1351, 1359, 1369, 1382, 1477, 1478, 1491, 1493, 1515, 3045, 3064, 3070, 3081, 3084, 3106, 3110, 3122, 3133, 3136, 3146
Zero-point energy: 102.0 kcal/mol
Entropy at 298.15 K (vibrations below 60 cm^-1 counted as 60): 391.3 J/(mol K)
Rotational constants (GHz): 2.548, 1.326, 1.091

CS[C@H]1CCC[C@@H]1NC(C)=O, C8H15NOS

26
CS[C@H]1CCC[C@@H]1NC(C)=O C8H15NOS
C 1.5705 -1.4803 0.4849
H 3.3941 -2.5451 0.6885
H 0.5343 2.7504 -0.0871
C -1.9517 -0.1418 2.4818
H -1.1696 -1.0089 0.0123
H -0.8961 -0.1008 2.7372
H -1.5517 2.6369 -1.1540
N 1.3009 -0.3941 -0.2829
C -1.4027 0.5242 -1.5518
H -0.6260 2.2838 -2.6055
C -1.1144 0.0703 -0.1231
C 0.3141 0.5910 0.1305
C 2.6083 -2.4332 -0.0544
H -0.8510 -0.1221 -2.2393
H 1.7931 -0.2706 -1.1485
H -2.5425 0.2814 3.2905
H 2.1428 -3.4060 -0.1951
H -2.4584 0.4666 -1.8097
O 1.0038 -1.6741 1.5488
H 0.4721 0.7788 1.1900
S -2.3051 0.8352 1.0086
C 0.4333 1.8732 -0.7211
H 1.3322 1.8253 -1.3382
H -2.2395 -1.1788 2.3258
C -0.8354 1.9434 -1.5931
H 3.0445 -2.1046 -0.9952

Harmonic vibrations (cm^-1): 31, 43, 62, 78, 89, 138, 141, 182, 197, 260, 314, 348, 370, 389, 492, 583, 621, 651, 724, 745, 769, 821, 888, 903, 929, 939, 974, 981, 994, 1009, 1050, 1060, 1065, 1091, 1126, 1189, 1207, 1235, 1261, 1271, 1283, 1318, 1331, 1344, 1359, 1368, 1384, 1407, 1472, 1480, 1486, 1489, 1493, 1496, 1515, 1538, 1735, 3036, 3050, 3050, 3057, 3065, 3090, 3100, 3108, 3114, 3125, 3141, 3142, 3147, 3153, 3653
Zero-point energy: 141.2 kcal/mol
Entropy at 298.15 K (vibrations below 60 cm^-1 counted as 60): 477.6 J/(mol K)
Rotational constants (GHz): 1.290, 0.726, 0.527

CS[C@H]1CCC[C@@H]1OP(=O)(O)O, C6H13O4PS

25
CS[C@H]1CCC[C@@H]1OP(=O)(O)O C6H13O4PS
C 0.3252 2.3654 -1.0526
H -2.4320 -3.3563 -1.5079
C -0.8110 1.3802 -1.3508
H 1.1569 2.1880 -1.7334
O -1.5459 -0.7160 -0.3650
H 0.0149 3.3987 -1.1869
H -0.9070 1.1320 -2.4053
C 2.1292 -0.9314 1.1280
H -0.8500 -1.9503 1.9186
P -1.2828 -2.2610 -0.1147
H 1.8312 1.8664 0.4557
H 2.7330 -1.4685 1.8554
C -0.4435 0.1804 -0.4996
O -1.4924 -2.4897 1.4214
H 0.3984 -0.3575 -0.9406
S 0.7395 -0.2450 2.0520
H 2.7320 -0.1342 0.6987
C -0.0437 0.8267 0.8249
H 0.5618 2.8943 1.0805
H -1.7697 1.7669 -1.0008
H -0.9702 1.1322 1.3169
C 0.7623 2.0662 0.4048
H 1.7865 -1.6213 0.3606
O -2.5936 -2.9392 -0.6582
O -0.0293 -2.7270 -0.7020

Harmonic vibrations (cm^-1): 49, 59, 92, 120, 140, 173, 187, 202, 204, 220, 283, 321, 361, 383, 419, 444, 473, 525, 557, 602, 606, 714, 751, 804, 865, 901, 924, 946, 962, 969, 982, 1001, 1005, 1033, 1064, 1084, 1123, 1145, 1156, 1188, 1210, 1246, 1287, 1299, 1309, 1322, 1330, 1341, 1364, 1377, 1405, 1477, 1496, 1503, 1505, 1522, 3047, 3050, 3054, 3064, 3071, 3076, 3109, 3122, 3131, 3144, 3152, 3565, 3866
Zero-point energy: 126.5 kcal/mol
Entropy at 298.15 K (vibrations below 60 cm^-1 counted as 60): 479.7 J/(mol K)
Rotational constants (GHz): 1.077, 0.580, 0.450

CS[C@H]1CCC[C@H]1S, C6H12S2

20
CS[C@H]1CCC[C@H]1S C6H12S2
S -0.7295 -1.0021 -1.7606
H 1.4140 0.2342 1.9632
H -0.3763 -3.1087 -0.6441
C 0.2769 -0.2903 -0.4513
H 0.2659 1.5894 -1.5068
C -1.2434 -2.5239 -0.9453
H -1.8206 -3.0943 -1.6684
H 1.8316 0.7875 -1.5243
C 0.9610 1.0017 -0.9082
H -1.8693 -2.3139 -0.0804
H 0.9011 2.7535 0.3827
H -0.6913 -0.7821 1.4509
S -1.8824 1.1421 0.6408
H -2.3422 0.5042 -0.4466
H 1.0388 -1.0321 -0.1906
C -0.4150 0.0922 0.8646
C 1.3121 1.7469 0.3993
H 2.3881 1.8356 0.5360
H 0.2998 1.5381 2.3510
C 0.6805 0.9218 1.5382

Harmonic vibrations (cm^-1): 54, 101, 137, 171, 182, 211, 251, 312, 323, 410, 548, 635, 732, 740, 778, 824, 880, 912, 918, 956, 976, 978, 1002, 1027, 1063, 1136, 1154, 1208, 1242, 1247, 1282, 1300, 1309, 1333, 1346, 1359, 1361, 1477, 1489, 1492, 1496, 1516, 2658, 3015, 3042, 3046, 3067, 3076, 3087, 3101, 3113, 3127, 3130, 3147
Zero-point energy: 106.5 kcal/mol
Entropy at 298.15 K (vibrations below 60 cm^-1 counted as 60): 403.7 J/(mol K)
Rotational constants (GHz): 2.015, 1.124, 0.906

CS[C@H]1CCC[C@@H]1SC, C7H14S2

23
CS[C@H]1CCC[C@@H]1SC C7H14S2
H -0.0511 -3.0607 0.0403
C 0.5239 -0.9936 -0.3860
H 1.9417 -0.0640 -2.7688
H -0.6060 3.1591 -0.0971
H -1.6042 0.5149 1.7728
C -0.0675 0.3101 0.2147
H 0.8908 -2.2829 1.3116
H -2.0441 2.4950 0.7162
H -0.0392 -0.0751 2.3340
C -1.5339 2.6071 -0.2380
C -0.7605 -0.1229 1.5144
C 2.4612 0.2647 -1.8712
H 0.0985 -1.1688 -1.3770
C 0.1051 -2.1228 0.5686
S 2.3180 -0.9701 -0.5686
H 3.5198 0.3797 -2.0903
H 2.0564 1.2222 -1.5499
S -1.2079 1.0133 -1.0071
H -2.1764 3.1631 -0.9164
H -1.9961 -1.6191 0.5793
C -1.1423 -1.5771 1.2577
H -1.4011 -2.1196 2.1651
H 0.7148 1.0475 0.3956

Harmonic vibrations (cm^-1): 38, 72, 90, 156, 157, 170, 182, 206, 259, 317, 354, 394, 528, 612, 712, 740, 748, 821, 876, 901, 932, 941, 948, 975, 977, 985, 991, 1038, 1088, 1090, 1154, 1188, 1219, 1259, 1275, 1290, 1322, 1344, 1352, 1353, 1362, 1364, 1474, 1475, 1485, 1485, 1491, 1494, 1508, 3033, 3036, 3039, 3040, 3043, 3052, 3064, 3104, 3111, 3117, 3125, 3129, 3143, 3146
Zero-point energy: 124.9 kcal/mol
Entropy at 298.15 K (vibrations below 60 cm^-1 counted as 60): 437.4 J/(mol K)
Rotational constants (GHz): 1.453, 0.936, 0.644

CS[C@@H]1CCC[C@@H]1SC, C7H14S2

23
CS[C@@H]1CCC[C@@H]1SC C7H14S2
H -0.4023 1.5157 2.4817
H 1.8162 -0.5303 -1.4992
H -0.4823 -1.5319 1.2576
C 1.6291 2.1783 -1.0743
H 1.5221 3.2122 -1.3938
C -1.3682 -1.3788 -0.7121
H 2.3103 2.1428 -0.2256
H 2.0367 1.5986 -1.8987
C -0.1649 -1.4781 -1.6752
C 1.0399 -0.9677 -0.8746
S -0.0133 1.6157 -0.5899
S -2.1045 0.1956 1.4075
H -2.1445 -0.7408 -1.1336
C 0.4442 0.0152 0.1341
H -0.0061 -2.4925 -2.0357
H -1.8720 1.3409 3.4556
H 1.4982 -1.7867 -0.3142
C -1.1689 0.8177 2.8125
H -0.3308 -0.8429 -2.5426
C -0.8151 -0.7443 0.5760
H -1.8194 -2.3453 -0.4989
H 1.1172 0.2083 0.9711
H -0.7216 -0.0019 3.3722

Harmonic vibrations (cm^-1): 53, 68, 97, 136, 146, 164, 186, 202, 246, 327, 333, 424, 553, 626, 724, 743, 746, 798, 820, 907, 914, 944, 971, 975, 976, 986, 1001, 1024, 1058, 1130, 1143, 1204, 1241, 1242, 1284, 1294, 1311, 1336, 1343, 1353, 1356, 1362, 1474, 1475, 1489, 1492, 1492, 1499, 1515, 3024, 3034, 3038, 3041, 3059, 3063, 3075, 3104, 3112, 3125, 3127, 3128, 3143, 3145
Zero-point energy: 124.9 kcal/mol
Entropy at 298.15 K (vibrations below 60 cm^-1 counted as 60): 438.4 J/(mol K)
Rotational constants (GHz): 1.480, 1.014, 0.718